A distorted molecule: calculated positions (pm), displacements from the relaxed shape (pm), forces (nN, ±0.014) and work on the way back, half of force times distance (zJ); atoms in the order of the SMILES, hydrogens last

**CC(=O)O[C@@H]1CCC[C@H](OS(C)(=O)=O)C1**

{"atoms": ["C", "C", "O", "O", "C", "C", "C", "C", "C", "O", "S", "C", "O", "O", "C", "H", "H", "H", "H", "H", "H", "H", "H", "H", "H", "H", "H", "H", "H", "H", "H"],
 "positions": [[-160.8, 344.7, 292.6], [-168.4, 285.1, 161.1], [-201.0, 337.7, 67.3], [-93.8, 171.4, 155.8], [-82.6, 85.7, 22.8], [-218.1, 31.7, 4.3], [-203.2, -36.2, -141.2], [-80.4, -152.1, -124.9], [50.2, -84.6, -91.3], [154.9, -178.7, -76.5], [290.2, -150.7, -125.8], [386.6, -279.7, -58.6], [343.4, -21.8, -73.8], [276.0, -169.1, -265.9], [39.0, -7.9, 41.2], [-226.0, 283.7, 353.6], [-66.4, 335.8, 349.5], [-214.1, 435.3, 285.9], [-49.4, 170.3, -44.4], [-244.2, -40.1, 83.4], [-287.4, 99.8, -23.5], [-287.4, -112.9, -164.5], [-179.5, 23.4, -228.8], [-109.0, -225.0, -41.7], [-54.2, -196.1, -228.5], [84.2, -11.7, -167.6], [485.7, -272.9, -107.2], [332.4, -381.0, -96.6], [375.2, -270.9, 48.3], [126.7, 50.4, 57.3], [6.8, -59.3, 127.1]],
 "displacements": [[3.6, 3.2, -1.8], [-12.5, 0.3, 5.3], [-4.6, -0.6, 11.4], [2.7, 7.6, -1.4], [1.2, -12.6, -6.8], [-4.7, 2.4, 13.1], [-9.0, 13.1, -3.0], [0.4, -1.5, 0.2], [3.8, -4.8, -7.0], [5.8, 2.5, -13.5], [1.7, -0.2, 5.0], [8.5, 3.9, 1.4], [4.9, 4.5, 7.6], [-1.8, -0.1, 5.8], [8.9, -7.1, -2.8], [2.7, 5.5, -1.7], [-0.6, -6.6, 9.3], [-9.1, -6.6, -3.7], [10.1, -4.0, 0.6], [-2.3, -1.8, 11.2], [4.8, -3.9, -3.4], [-0.8, -12.5, 0.5], [-7.4, 3.3, -9.1], [-3.7, -0.4, 6.9], [10.1, 7.6, -9.7], [4.8, 2.4, -2.4], [6.9, 4.0, -7.1], [1.3, -4.2, -6.9], [-3.5, 0.6, 0.4], [3.8, -0.4, -10.7], [-0.5, 10.9, 1.8]],
 "forces": [[-1.325, -2.057, 3.901], [8.98, -6.34, 6.023], [-6.278, 6.453, -11.51], [0.846, -3.949, 0.266], [2.101, 7.737, 3.206], [3.745, -5.101, -5.176], [1.173, -8.597, 2.586], [-0.415, 1.155, -2.763], [-0.827, 2.949, 2.316], [-4.925, -3.67, 4.831], [6.735, 5.831, -2.353], [-2.922, -4.078, -2.383], [-2.022, -4.351, -1.558], [1.706, 0.413, -1.821], [-3.526, 2.106, -2.241], [-0.594, -0.529, 0.752], [-0.47, 0.952, -1.522], [0.385, 2.427, 0.406], [-1.584, -1.891, -0.098], [-0.243, 0.452, -0.792], [-3.578, 4.236, 0.913], [1.441, 3.06, 0.423], [-0.323, 0.818, 0.625], [0.594, 1.181, -2.321], [-1.87, -0.103, 2.714], [-0.883, -0.684, 0.203], [-0.81, 0.116, 1.237], [2.218, 3.734, 1.545], [1.132, -0.234, 0.414], [0.894, 0.578, 0.549], [0.648, -2.621, 1.627]],
 "work": [[9.0], [41.0], [53.0], [14.0], [58.0], [49.0], [65.0], [1.0], [17.0], [51.0], [1.0], [22.0], [21.0], [7.0], [20.0], [3.0], [10.0], [11.0], [4.0], [5.0], [18.0], [20.0], [0.0], [9.0], [23.0], [3.0], [7.0], [12.0], [2.0], [1.0], [13.0]]}

Sum of the work: 571 zJ. Energy above the relaxed shape: 589 zJ